**Bond lengths and angles of CC(=O)[C@@H]1O[C@@H]1N(C)CN (computed, isolated molecules, atoms numbered as in the SMILES, hydrogens last)**

| bond | length (Å) |
| --- | --- |
| C1-C2 | 1.497 |
| C2=O3 | 1.212 |
| C2-C4 | 1.504 |
| C4-O5 | 1.432 |
| O5-C6 | 1.416 |
| C6-N7 | 1.421 |
| N7-C8 | 1.456 |
| N7-C9 | 1.465 |
| C9-N10 | 1.449 |
| C6-C4 | 1.466 |
| C1-H11 | 1.090 |
| C1-H12 | 1.085 |
| C1-H13 | 1.088 |
| C4-H14 | 1.084 |
| C6-H15 | 1.092 |
| C8-H16 | 1.098 |
| C8-H17 | 1.089 |
| C8-H18 | 1.089 |
| C9-H19 | 1.089 |
| C9-H20 | 1.088 |
| N10-H21 | 1.009 |
| N10-H22 | 1.010 |

| angle | value (degrees) |
| --- | --- |
| C1-C2-O3 | 123.9 |
| C1-C2-C4 | 118.3 |
| O3-C2-C4 | 117.8 |
| C2-C4-O5 | 117.8 |
| C2-C4-C6 | 119.4 |
| O5-C4-C6 | 58.5 |
| C4-O5-C6 | 61.9 |
| O5-C6-N7 | 116.0 |
| O5-C6-C4 | 59.6 |
| N7-C6-C4 | 119.1 |
| C6-N7-C8 | 110.3 |
| C6-N7-C9 | 112.4 |
| C8-N7-C9 | 113.6 |
| N7-C9-N10 | 118.9 |